## Bond strengths, calculated (isolated molecules, 298.15 K, from a machine-learned potential, ±2 kJ/mol)

### FC(F)(F)c1ccnc(C(F)(F)F)n1

bond,radicals formed,bond dissociation enthalpy (kJ/mol)
C-F,[F] + F[C](F)c1ccnc(C(F)(F)F)n1,488.8
C-F,F[C](F)c1nccc(C(F)(F)F)n1 + [F],488.1
C-H,FC(F)(F)c1[c]cnc(C(F)(F)F)n1 + [H],487.6
C-H,FC(F)(F)c1c[c]nc(C(F)(F)F)n1 + [H],454.0
C-C,FC(F)(F)c1ccn[c]n1 + F[C](F)F,430.6
C-C,F[C](F)F + FC(F)(F)c1n[c]ccn1,426.6

### FC(F)(F)c1ccnc(Cc2ccccc2)n1

bond,radicals formed,bond dissociation enthalpy (kJ/mol)
C-F,[F] + F[C](F)c1ccnc(Cc2ccccc2)n1,493.9
C-H,FC(F)(F)c1[c]cnc(Cc2ccccc2)n1 + [H],485.5
C-H,FC(F)(F)c1ccnc(Cc2[c]cccc2)n1 + [H],473.1
C-H,FC(F)(F)c1ccnc(Cc2cc[c]cc2)n1 + [H],472.4
C-H,FC(F)(F)c1ccnc(Cc2c[c]ccc2)n1 + [H],471.2
C-H,FC(F)(F)c1c[c]nc(Cc2ccccc2)n1 + [H],448.1
C-C,F[C](F)F + [c]1ccnc(Cc2ccccc2)n1,428.3
C-C,[CH2]c1nccc(C(F)(F)F)n1 + [c]1ccccc1,391.3
C-C,FC(F)(F)c1ccn[c]n1 + [CH2]c1ccccc1,382.5
C-H,FC(F)(F)c1ccnc([CH]c2ccccc2)n1 + [H],344.2

### FC(F)(F)c1ccnc(S)n1

bond,radicals formed,bond dissociation enthalpy (kJ/mol)
C-F,[F] + F[C](F)c1ccnc(S)n1,492.5
C-H,FC(F)(F)c1[c]cnc(S)n1 + [H],488.2
C-H,FC(F)(F)c1c[c]nc(S)n1 + [H],450.3
C-C,F[C](F)F + Sc1n[c]ccn1,428.0
S-H,FC(F)(F)c1ccnc([S])n1 + [H],376.6
C-S,FC(F)(F)c1ccn[c]n1 + [SH],368.1

### FC(F)(F)c1nccc(Br)n1

bond,radicals formed,bond dissociation enthalpy (kJ/mol)
C-F,[F] + F[C](F)c1nccc(Br)n1,488.5
C-H,FC(F)(F)c1nc[c]c(Br)n1 + [H],486.0
C-H,FC(F)(F)c1n[c]cc(Br)n1 + [H],453.9
C-C,F[C](F)F + Brc1ccn[c]n1,430.9
C-Br,FC(F)(F)c1n[c]ccn1 + [Br],321.3

### Fc1nccc(-c2ccccc2)n1

bond,radicals formed,bond dissociation enthalpy (kJ/mol)
C-F,[F] + [c]1nccc(-c2ccccc2)n1,540.9
C-C,Fc1n[c]ccn1 + [c]1ccccc1,484.3
C-H,Fc1nc[c]c(-c2ccccc2)n1 + [H],479.1
C-H,Fc1nccc(-c2cc[c]cc2)n1 + [H],472.9
C-H,Fc1nccc(-c2c[c]ccc2)n1 + [H],472.3
C-H,Fc1nccc(-c2[c]cccc2)n1 + [H],466.5
C-H,Fc1n[c]cc(-c2ccccc2)n1 + [H],453.3

### Fc1nccc(Br)n1

bond,radicals formed,bond dissociation enthalpy (kJ/mol)
C-F,[F] + Brc1ccn[c]n1,540.7
C-H,Fc1nc[c]c(Br)n1 + [H],490.5
C-H,Fc1n[c]cc(Br)n1 + [H],454.5
C-Br,Fc1n[c]ccn1 + [Br],322.6

### Fc1nccc(C(F)(F)F)n1

bond,radicals formed,bond dissociation enthalpy (kJ/mol)
C-F,[F] + FC(F)(F)c1ccn[c]n1,541.2
C-H,Fc1nc[c]c(C(F)(F)F)n1 + [H],491.9
C-F,F[C](F)c1ccnc(F)n1 + [F],489.4
C-H,Fc1n[c]cc(C(F)(F)F)n1 + [H],455.2
C-C,Fc1n[c]ccn1 + F[C](F)F,428.7